Geometry (computed, isolated molecules, Å, at the energy minimum):

39
C11H20ClN3O3S
H -1.1450 1.2690 3.1817
O 2.5584 -0.7186 -1.9433
C 1.8580 0.3851 0.1746
C -0.5603 0.5115 1.2880
C 2.8809 -0.4695 -0.5952
H 1.9291 1.4782 1.7753
C -0.2015 1.0288 2.6839
H -3.1952 -3.7153 -0.7916
H -1.5754 -2.0680 0.3948
O 2.5364 0.9247 1.2075
H -2.6620 1.9398 -1.0989
S -2.7999 -0.3502 -0.7402
C -0.0553 -1.0206 -0.7122
H -0.9155 -3.4467 -1.5050
C -1.6681 -2.6698 -1.6584
C -1.4570 -1.5969 -0.5845
H -0.5647 2.4529 0.2896
H -3.6927 -2.6178 -1.8907
O 1.3739 1.4891 -0.7397
H -1.3424 -0.2272 1.4803
H 2.9462 -0.0213 -2.4780
N 0.7087 2.1812 2.6586
H 3.8315 0.0540 -0.4972
H 0.9801 2.4342 3.5994
H 0.2822 0.2418 3.2568
H 0.6159 -1.8430 -0.9577
H -1.1805 1.1900 -1.6350
C 0.5161 -0.3214 0.5345
C -1.2493 1.6300 0.4948
C -1.8992 1.2127 -0.8210
N -2.9747 -3.3011 -1.6878
C 2.3037 2.0601 -1.4168
H -2.0358 2.0097 1.1527
H -1.4800 -2.2272 -2.6380
H 2.9640 -1.4224 -0.0785
N 3.1277 2.5590 -2.0671
H 0.2605 2.9918 2.2521
Cl 0.9792 -1.6602 1.6746
H 0.0019 -0.3465 -1.5623

Structure: N#CO[C@](O)(CO)[C@]1(Cl)C[C@H](CN)SCC[C@@H]1CN

39
C11H20ClN3O3S
N 2.6901 -1.5543 -2.8908
H -2.1036 3.4479 2.4864
H -2.7608 1.8154 -0.0462
C -1.2650 -2.5057 -1.0992
H 2.9098 -0.5243 -0.4302
H -1.7625 -2.7448 -0.1547
H 3.1284 0.5191 0.9638
C -1.8259 1.5492 0.4569
H 3.4561 -1.8200 1.4268
H -2.2517 -0.4443 -0.0532
C 1.3722 1.4197 -0.8001
C -0.1364 -0.5267 0.1780
S -0.7125 2.9797 0.2006
H -2.8301 0.6363 2.1172
H -1.3634 0.3957 -1.2948
O 0.9470 -2.6666 -0.3917
H -0.3947 1.9900 -1.9518
C 1.6070 -1.3945 -2.5013
C -2.1504 1.4749 1.9523
C 0.2670 2.3955 -1.1899
C 0.0256 -1.7562 -0.7674
N 2.5056 -1.4843 1.3430
H 0.8720 0.9829 1.2166
O -0.9804 -3.6578 -1.8454
Cl -0.4720 -1.2525 1.8192
H 1.5577 -2.3277 0.3378
C -1.4124 0.2337 -0.2181
N -2.7610 2.6788 2.4956
C 2.4883 -0.2583 0.5398
H -3.5582 2.9630 1.9408
H -1.2479 1.2720 2.5251
H 2.2118 2.0145 -0.4325
H 2.1407 -1.3343 2.2737
H -1.9208 -1.8902 -1.7073
O 0.4190 -1.1352 -2.0938
H 1.7300 0.9184 -1.6985
H -0.2415 -4.0963 -1.4116
C 1.1077 0.3970 0.3251
H 0.7154 3.2901 -1.6199

Structure: N#CO[C@](O)(CO)[C@]1(Cl)C[C@@H](CN)SCC[C@@H]1CN

20
C9H7FN2O
C 0.5139 -0.9131 2.3483
H -1.0463 2.0955 2.4563
C 0.5326 -0.1418 -2.1127
H 0.6826 -2.1557 0.6142
C 1.7455 -0.9118 -2.1779
C -0.6763 1.1734 2.0342
C -0.8792 0.8473 0.6990
C 0.0182 0.2827 2.8327
H -1.5309 -0.2574 -1.6485
C -0.3991 -0.3533 0.1772
C -0.6006 -0.6836 -1.2830
O -0.6323 1.6599 -2.6211
H -1.4140 1.5318 0.0550
C 0.2997 -1.2245 1.0104
N 0.5614 0.9670 -2.7581
H -0.6355 -1.7635 -1.4193
H -0.4804 2.4376 -3.1645
F 0.2150 0.5903 4.1242
N 2.6744 -1.6025 -2.1732
H 1.0512 -1.5786 3.0068

Structure: N#C/C(Cc1ccc(F)cc1)=N/O

20
C9H7FN2O
C -0.5979 0.3789 -0.1133
C -1.9275 -1.5946 -0.5599
C -2.3707 -1.5565 0.7501
H 0.2835 2.3294 -0.0099
H -2.3258 -0.5968 2.6572
C -1.0645 0.3835 1.1992
N 2.6445 0.5103 1.9980
H 4.1871 0.1267 -2.0268
H -0.6699 -0.6365 -2.0025
H -2.2797 -2.3704 -1.2227
H 0.2545 1.6401 -1.6357
C 0.4007 1.4085 -0.5825
H -0.7268 1.1475 1.8866
C 2.3085 0.6717 0.9021
C -1.0328 -0.6199 -0.9832
F -3.2353 -2.4945 1.1672
N 2.5180 0.7092 -1.4758
C 1.8112 0.9166 -0.4275
C -1.9563 -0.5866 1.6430
O 3.7789 0.2334 -1.1638

Structure: N#C/C(Cc1ccc(F)cc1)=N\O

33
C13H17F2N
H -1.7968 -0.7511 0.4119
H 4.5367 -0.6300 -0.5922
H 0.7754 0.3106 1.6254
F -0.5403 -4.3822 0.6376
H -2.7760 2.6754 1.0493
C 4.4652 1.3650 -1.2404
C -0.7068 -0.7659 0.5260
C -0.5944 1.8714 -0.4593
H 0.4606 2.1351 -0.5485
F -2.3369 -3.1662 0.6579
H 5.5377 1.4873 -1.2307
C -0.3112 0.2527 1.5547
H 3.8591 2.2068 -1.5421
H -0.7128 0.0404 2.5471
H -0.5021 0.9889 -2.4391
H -0.4280 2.3929 1.5994
C -0.9054 1.5904 1.0328
C 1.3119 -0.2519 -0.8480
H -0.9608 -3.0730 2.0928
H -2.6221 1.5078 2.3615
C -0.1315 -0.4868 -0.8692
H -2.9813 0.9620 0.7268
H -1.3983 -2.1963 -1.4558
H -1.1654 2.7501 -0.7649
C -0.8613 0.7146 -1.4472
H -1.9274 0.4924 -1.5208
C -2.4063 1.6832 1.3074
H 0.3525 -2.5519 -1.6846
C -1.0035 -3.1699 1.0100
C -0.3820 -2.0015 -1.1060
C 3.9080 0.1995 -0.8899
C 2.5010 -0.0303 -0.8787
N -0.2575 -2.1695 0.3770

Structure: C=CC#C[C@]12CC[C@@H](C)C[C@@H]1N(C(F)F)C2